# Calculated conformers (gas phase, atoms numbered as in the SMILES, hydrogens last, machine-learned potential, ±0.4 kJ/mol)

## C=CCOC(=O)c1cccc(O)c1

| conformer | shape | ΔE (kJ/mol) |
| --- | --- | --- |
| 1 | C1-C2-C3-O4 -124°; C2-C3-O4-C5 -178°; C3-O4-C5-O6 0°; O4-C5-C7-C8 1°; C10-C11-O12-H22 -180° | 0.00 |
| 2 | C1-C2-C3-O4 0°; C2-C3-O4-C5 -179°; C3-O4-C5-O6 0°; O4-C5-C7-C8 -1°; C10-C11-O12-H22 -180° | 0.37 |
| 3 | C1-C2-C3-O4 122°; C2-C3-O4-C5 177°; C3-O4-C5-O6 0°; O4-C5-C7-C8 179°; C10-C11-O12-H22 180° | 1.21 |
| 4 | C1-C2-C3-O4 0°; C2-C3-O4-C5 -179°; C3-O4-C5-O6 0°; O4-C5-C7-C8 180°; C10-C11-O12-H22 -179° | 1.99 |
| 5 | C1-C2-C3-O4 0°; C2-C3-O4-C5 178°; C3-O4-C5-O6 0°; O4-C5-C7-C8 -179°; C10-C11-O12-H22 0° | 2.72 |

## C=CCOC(=O)c1cccc(OC(C)=O)c1

| conformer | shape | ΔE (kJ/mol) |
| --- | --- | --- |
| 1 | C1-C2-C3-O4 -124°; C2-C3-O4-C5 -176°; C3-O4-C5-O6 0°; O4-C5-C7-C8 1°; C10-C11-O12-C13 59° | 0.00 |
| 2 | C1-C2-C3-O4 125°; C2-C3-O4-C5 177°; C3-O4-C5-O6 0°; O4-C5-C7-C8 -180°; C10-C11-O12-C13 -60° | 0.14 |
| 3 | C1-C2-C3-O4 123°; C2-C3-O4-C5 177°; C3-O4-C5-O6 0°; O4-C5-C7-C8 -179°; C10-C11-O12-C13 -107° | 0.49 |
| 4 | C1-C2-C3-O4 0°; C2-C3-O4-C5 -180°; C3-O4-C5-O6 0°; O4-C5-C7-C8 1°; C10-C11-O12-C13 -61° | 0.59 |
| 5 | C1-C2-C3-O4 -124°; C2-C3-O4-C5 -174°; C3-O4-C5-O6 0°; O4-C5-C7-C8 4°; C10-C11-O12-C13 -86° | 0.86 |

## C=CCOC(=O)c1cccc(S)c1

| conformer | shape | ΔE (kJ/mol) |
| --- | --- | --- |
| 1 | C1-C2-C3-O4 -118°; C2-C3-O4-C5 -81°; C3-O4-C5-O6 1°; O4-C5-C7-C8 -3°; C10-C11-S12-H22 176° | 0.00 |
| 2 | C1-C2-C3-O4 124°; C2-C3-O4-C5 179°; C3-O4-C5-O6 0°; O4-C5-C7-C8 1°; C10-C11-S12-H22 180° | 0.34 |
| 3 | C1-C2-C3-O4 -1°; C2-C3-O4-C5 -179°; C3-O4-C5-O6 0°; O4-C5-C7-C8 -1°; C10-C11-S12-H22 180° | 0.77 |
| 4 | C1-C2-C3-O4 125°; C2-C3-O4-C5 178°; C3-O4-C5-O6 0°; O4-C5-C7-C8 180°; C10-C11-S12-H22 -179° | 0.78 |
| 5 | C1-C2-C3-O4 125°; C2-C3-O4-C5 180°; C3-O4-C5-O6 0°; O4-C5-C7-C8 0°; C10-C11-S12-H22 2° | 1.47 |